Proton affinities (calculated, gas phase, 298.15 K):

ClC1CNCCCN1 (±1.9 kJ/mol)

ion formed	atom	proton affinity (kJ/mol)
ClC1C[NH2+]CCCN1	N	944.7
ClC1CNCCC[NH2+]1	N	924.8

CN(C)c1ccc2c(-c3ccccc3)c[nH]c2c1 (±3 kJ/mol)

ion formed	atom	proton affinity (kJ/mol)
C[NH+](C)c1ccc2c(-c3ccccc3)c[nH]c2c1	N	966.7

CN(C)C(=O)C(=O)Cc1ccccc1 (±2 kJ/mol)

ion formed	atom	proton affinity (kJ/mol)
CN(C)C(=[OH+])C(=O)Cc1ccccc1	O	901.4
CN(C)C(=O)C(=[OH+])Cc1ccccc1	O	837.1

O=C(O)OCc1ccc(F)cc1 (±2 kJ/mol)

ion formed	atom	proton affinity (kJ/mol)
OC(=[OH+])OCc1ccc(F)cc1	O	816.4
O=C(O)[OH+]Cc1ccc(F)cc1	O	740.3

CC(=O)COC(=O)CO (±2 kJ/mol)

ion formed	atom	proton affinity (kJ/mol)
CC(=O)COC(=[OH+])CO	O	842.9
CC(=[OH+])COC(=O)CO	O	831.7
CC(=O)C[OH+]C(=O)CO	O	782.2

OBCCl (±1.6 kJ/mol)

ion formed	atom	proton affinity (kJ/mol)
[OH2+]BCCl	O	716.9

CN(C)c1cccc([Si](C)(C)CC(=O)OC2COCCCN2)c1 (±3 kJ/mol)

ion formed	atom	proton affinity (kJ/mol)
C[NH+](C)c1cccc([Si](C)(C)CC(=O)OC2COCCCN2)c1	N	1010.9
CN(C)c1cccc([Si](C)(C)CC(=O)OC2COCCC[NH2+]2)c1	N	978.2
CN(C)c1cccc([Si](C)(C)CC(=[OH+])OC2COCCCN2)c1	O	908.9
CN(C)c1cccc([Si](C)(C)CC(=O)[OH+]C2COCCCN2)c1	O	865.9